# Reaction enthalpies from bond strengths, calculated (isolated molecules, 298.15 K, bond dissociation enthalpies in kJ/mol, machine-learned potential, ±2 kJ/mol)

NCC1CCCC(CO)C1 + water (O) → NCC1CCC(O)C(CO)C1 + hydrogen ([H][H]); broken C-H in NCC1CCCC(CO)C1 415, O-H in water (O) 496; formed C-O in NCC1CCC(O)C(CO)C1 409, H-H in hydrogen ([H][H]) 435; ΔH 911 - 844 = 67 kJ/mol

CN(C)CC(O)CN + hydrogen fluoride (F) → CN(C)CC(O)F + methylamine (CN); broken C-C in CN(C)CC(O)CN 332, F-H in hydrogen fluoride (F) 570; formed C-F in CN(C)CC(O)F 489, C-H in methylamine (CN) 388; ΔH 902 - 877 = 25 kJ/mol

CS(=O)(=O)CC(O)Cc1ccccc1 + hydrogen peroxide (OO) → benzyl alcohol (OCc1ccccc1) + CS(=O)(=O)CC(O)O; broken C-C in CS(=O)(=O)CC(O)Cc1ccccc1 307, O-O in hydrogen peroxide (OO) 210; formed C-O in benzyl alcohol (OCc1ccccc1) 340, C-O in CS(=O)(=O)CC(O)O 408; ΔH 517 - 748 = -231 kJ/mol

phenol (Oc1ccccc1) + ammonia (N) → NOc1ccccc1 + hydrogen ([H][H]); broken O-H in phenol (Oc1ccccc1) 367, N-H in ammonia (N) 449; formed O-N in NOc1ccccc1 149, H-H in hydrogen ([H][H]) 435; ΔH 816 - 584 = 232 kJ/mol

NC(=O)c1ccc(CCO)cc1 + bromine (BrBr) → NC(=O)c1ccc(CC(O)Br)cc1 + hydrogen bromide (Br); broken C-H in NC(=O)c1ccc(CCO)cc1 399, Br-Br in bromine (BrBr) 192; formed C-Br in NC(=O)c1ccc(CC(O)Br)cc1 290, H-Br in hydrogen bromide (Br) 365; ΔH 591 - 655 = -64 kJ/mol

COC(=O)CSCF + hydrogen fluoride (F) → COC(=O)CF + FCS; broken C-S in COC(=O)CSCF 289, F-H in hydrogen fluoride (F) 570; formed C-F in COC(=O)CF 436, S-H in FCS 364; ΔH 859 - 800 = 59 kJ/mol